Calculated reaction thermochemistry (isolated molecules, 298.15 K, ±3 kJ/mol)

reaction: ΔH (kJ/mol)
- CP(CN)c1c[nH]cn1 + ClCl = CP(CN)c1nc[nH]c1Cl + Cl: -104